# Isomers of C4H7N3O (computed, isolated molecules, 298.15 K, from a machine-learned potential, ±0.016 eV)

{"isomer": "CC(=O)CCN=[N+]=[N-]", "enthalpy_above_the_lowest_of_these_ev": 1.948}
{"isomer": "NCc1cc(N)no1", "enthalpy_above_the_lowest_of_these_ev": 1.525}
{"isomer": "OCCn1cncn1", "enthalpy_above_the_lowest_of_these_ev": 0.681}
{"isomer": "NCc1nc(N)co1", "enthalpy_above_the_lowest_of_these_ev": 0.576}
{"isomer": "COc1nc(N)c[nH]1", "enthalpy_above_the_lowest_of_these_ev": 0.482}
{"isomer": "CNC(=O)NCC#N", "enthalpy_above_the_lowest_of_these_ev": 0.000}